Conformers, calculated (isolated molecules, atoms numbered as in the SMILES, hydrogens last, from a machine-learned potential, ±0.1 kcal/mol)

CNC[C@@H](C)[C@H]1CCN(C=O)CS1

conformer  shape                                                                    relative energy (kcal/mol)
1          C1-N2-C3-C4 -179°; N2-C3-C4-C5 -70°; C3-C4-C6-C7 50°; C8-N9-C10-O11 -9°  0.00
2          C1-N2-C3-C4 180°; N2-C3-C4-C5 -71°; C3-C4-C6-C7 49°; C8-N9-C10-O11 173°  0.14
3          C1-N2-C3-C4 -179°; N2-C3-C4-C5 69°; C3-C4-C6-C7 -51°; C8-N9-C10-O11 -8°  0.70
4          C1-N2-C3-C4 -78°; N2-C3-C4-C5 153°; C3-C4-C6-C7 56°; C8-N9-C10-O11 173°  2.53
5          C1-N2-C3-C4 -109°; N2-C3-C4-C5 59°; C3-C4-C6-C7 168°; C8-N9-C10-O11 -9°  2.54

CNC[C@@H](C)[C@@H]1CO[C@H]2SCN[C@H](NN)[C@@H]2C[C@H](OC)C1

conformer  shape                                                                                                                                                            relative energy (kcal/mol)
1          C1-N2-C3-C4 -105°; N2-C3-C4-C5 -65°; C3-C4-C6-C7 -173°; N12-C13-N14-N15 68°; C13-N14-N15-H41 -78°; O8 on C9 equatorial; N14 on C13 axial; C17 on C16 equatorial  0.00
2          C1-N2-C3-C4 79°; N2-C3-C4-C5 -85°; C3-C4-C6-C7 51°; N12-C13-N14-N15 56°; C13-N14-N15-H41 -104°                                                                   2.49
3          C1-N2-C3-C4 -171°; N2-C3-C4-C5 176°; C3-C4-C6-C7 88°; N12-C13-N14-N15 176°; C13-N14-N15-H41 -83°                                                                 5.58
4          C1-N2-C3-C4 177°; N2-C3-C4-C5 -74°; C3-C4-C6-C7 51°; N12-C13-N14-N15 172°; C13-N14-N15-H41 90°                                                                   6.02
5          C1-N2-C3-C4 -70°; N2-C3-C4-C5 -175°; C3-C4-C6-C7 -56°; N12-C13-N14-N15 70°; C13-N14-N15-H41 82°                                                                  6.15

CNC[C@@H](C)/C=C/c1ccccc1

conformer  shape                                                                    relative energy (kcal/mol)
1          C1-N2-C3-C4 176°; N2-C3-C4-C5 175°; C3-C4-C6-C7 111°; C6-C7-C8-C9 164°   0.00
2          C1-N2-C3-C4 176°; N2-C3-C4-C5 173°; C3-C4-C6-C7 112°; C6-C7-C8-C9 -173°  0.01
3          C1-N2-C3-C4 180°; N2-C3-C4-C5 61°; C3-C4-C6-C7 116°; C6-C7-C8-C9 -14°    1.30
4          C1-N2-C3-C4 180°; N2-C3-C4-C5 63°; C3-C4-C6-C7 119°; C6-C7-C8-C9 -168°   1.31
5          C1-N2-C3-C4 174°; N2-C3-C4-C5 169°; C3-C4-C6-C7 -16°; C6-C7-C8-C9 9°     1.46

CNC[C@@H](C)CN(C)c1nnc(NC(=O)N[C@H]2CCCCS2)o1

conformer  shape                                                                                                                                                          relative energy (kcal/mol)
1          C1-N2-C3-C4 -56°; N2-C3-C4-C5 176°; C3-C4-C6-N7 -66°; C4-C6-N7-C8 -104°; C6-N7-C9-N10 -12°; hydrogen bond N2-H···N10 2.21 Å; hydrogen bond N16-H···N11 1.98 Å  0.00
2          C1-N2-C3-C4 171°; N2-C3-C4-C5 -68°; C3-C4-C6-N7 51°; C4-C6-N7-C8 73°; C6-N7-C9-N10 -145°; hydrogen bond N16-H···N11 1.99 Å                                     1.07
3          C1-N2-C3-C4 -73°; N2-C3-C4-C5 -179°; C3-C4-C6-N7 -63°; C4-C6-N7-C8 85°; C6-N7-C9-N10 170°                                                                      4.22
4          C1-N2-C3-C4 178°; N2-C3-C4-C5 65°; C3-C4-C6-N7 -180°; C4-C6-N7-C8 -61°; C6-N7-C9-N10 -9°; N16 on C17 equatorial                                                4.64
5          C1-N2-C3-C4 -173°; N2-C3-C4-C5 176°; C3-C4-C6-N7 -176°; C4-C6-N7-C8 -62°; C6-N7-C9-N10 -5°                                                                     6.28